Reaction energies, calculated (isolated molecules, 298.15 K, from a machine-learned potential, ±3 kJ/mol)

reaction: type | ΔH (kJ/mol) | ΔG (kJ/mol)
CCc1ccc(F)cc1 + CO -> OCCc1ccc(F)cc1 + C: reverse of the exchange of groups with methane | -27.8 | -18.3
C=Cc1ccc(F)cc1 + O -> OCCc1ccc(F)cc1: reverse of the loss of water | -31.1 | 15.8
CCO + Cc1ccc(F)cc1 -> OCCc1ccc(F)cc1 + C: reverse of the exchange of groups with methane | -15.1 | -3.3
OCCc1ccc(F)c(Cl)c1 + Cl -> OCCc1ccc(F)cc1 + ClCl: reverse of the chlorination of the aromatic ring | 111.6 | 109.1
OCCc1ccc(F)cc1Cl + Cl -> OCCc1ccc(F)cc1 + ClCl: reverse of the chlorination of the aromatic ring | 121.4 | 118.5
OCC(Cl)c1ccc(F)cc1 + Cl -> OCCc1ccc(F)cc1 + ClCl: reverse of the chlorination of a saturated carbon | 126.2 | 122.9
OC(Cl)Cc1ccc(F)cc1 + Cl -> OCCc1ccc(F)cc1 + ClCl: reverse of the chlorination of a saturated carbon | 142.9 | 138.7
O=CCc1ccc(F)cc1 + [H][H] -> OCCc1ccc(F)cc1: reverse of the loss of hydrogen from the alcohol | -77.3 | -39.2